## Calculated electron affinities of radicals (isolated molecules, 298.15 K, ±0.02 eV)

radical: anion | electron affinity (eV)
[CH2]C(=O)Cc1cccc(C=C)c1: C=Cc1cccc(CC([CH2-])=O)c1 | 2.088
C=Cc1cccc([CH]C(C)=O)c1: C=Cc1cccc([CH-]C(C)=O)c1 | 2.155
C=Cc1cccc(C[O])c1: C=Cc1cccc(C[O-])c1 | 2.221